## Calculated deprotonation enthalpies (isolated molecules, 298.15 K, ±0.03 eV)

### Cc1ccc(CC(N)CN)cc1

ion formed: atom | deprotonation enthalpy (eV)
Cc1ccc(CC([NH-])CN)cc1: N | 16.705
Cc1ccc(CC(N)C[NH-])cc1: N | 16.769

### N#Cc1ccc(CC(CN)c2ccncc2)cc1

N#Cc1ccc(CC(C[NH-])c2ccncc2)cc1: N | 16.197